Conformers, calculated (isolated molecules, atoms numbered as in the SMILES, hydrogens last, from a machine-learned potential, ±0.1 kcal/mol)

**C=C[C@H](N/C=C/C)c1ccc(C(F)(F)F)cc1**

conformer: shape, ΔE (kcal/mol)
1: C1-C2-C3-N4 -119°; C2-C3-N4-C5 163°; C3-N4-C5-C6 15°; C2-C3-C8-C9 -83°; C10-C11-C12-F13 151°, 0.00
2: C1-C2-C3-N4 6°; C2-C3-N4-C5 85°; C3-N4-C5-C6 -18°; C2-C3-C8-C9 -130°; C10-C11-C12-F13 153°, 0.85
3: C1-C2-C3-N4 -120°; C2-C3-N4-C5 173°; C3-N4-C5-C6 -141°; C2-C3-C8-C9 -91°; C10-C11-C12-F13 -88°, 1.23
4: C1-C2-C3-N4 -136°; C2-C3-N4-C5 79°; C3-N4-C5-C6 -13°; C2-C3-C8-C9 -109°; C10-C11-C12-F13 -113°, 1.65
5: C1-C2-C3-N4 -120°; C2-C3-N4-C5 -61°; C3-N4-C5-C6 -19°; C2-C3-C8-C9 -25°; C10-C11-C12-F13 -80°, 2.53

**C=C[C@H](N/C=C\C)c1ccc(C(F)(F)F)cc1**

1: C1-C2-C3-N4 124°; C2-C3-N4-C5 173°; C3-N4-C5-C6 146°; C2-C3-C8-C9 -84°; C10-C11-C12-F13 -31°, 0.00
2: C1-C2-C3-N4 -120°; C2-C3-N4-C5 173°; C3-N4-C5-C6 -154°; C2-C3-C8-C9 82°; C10-C11-C12-F13 -156°, 0.07
3: C1-C2-C3-N4 12°; C2-C3-N4-C5 177°; C3-N4-C5-C6 -144°; C2-C3-C8-C9 -110°; C10-C11-C12-F13 -26°, 0.35
4: C1-C2-C3-N4 -7°; C2-C3-N4-C5 167°; C3-N4-C5-C6 138°; C2-C3-C8-C9 -134°; C10-C11-C12-F13 146°, 0.43
5: C1-C2-C3-N4 -118°; C2-C3-N4-C5 -63°; C3-N4-C5-C6 142°; C2-C3-C8-C9 -20°; C10-C11-C12-F13 149°, 0.88

**C=C[C@H](N/C=C/C)c1ccco1**

1: C1-C2-C3-N4 129°; C2-C3-N4-C5 171°; C3-N4-C5-C6 -15°; C2-C3-C8-C9 -103°, 0.00
2: C1-C2-C3-N4 -12°; C2-C3-N4-C5 170°; C3-N4-C5-C6 -14°; C2-C3-C8-C9 -111°, 0.58
3: C1-C2-C3-N4 -13°; C2-C3-N4-C5 167°; C3-N4-C5-C6 -9°; C2-C3-C8-C9 117°, 0.77
4: C1-C2-C3-N4 -125°; C2-C3-N4-C5 70°; C3-N4-C5-C6 140°; C2-C3-C8-C9 -10°, 0.85
5: C1-C2-C3-N4 -123°; C2-C3-N4-C5 65°; C3-N4-C5-C6 16°; C2-C3-C8-C9 -112°, 1.13